## Geometry and vibrations (computed, gas phase, Å, at the energy minimum)

### NC[C@H]1C[C@H](Cl)CN[C@@]2(Br)CSC[C@H]2[C@@H]1OC(=O)Cc1nnc[nH]1, C14H21BrClN5O2S

45
NC[C@H]1C[C@H](Cl)CN[C@@]2(Br)CSC[C@H]2[C@@H]1OC(=O)Cc1nnc[nH]1 C14H21BrClN5O2S
N -3.5124 -0.9124 1.5284
C -2.3221 -0.3426 0.9218
C -1.3677 -1.3164 0.2092
C -2.0458 -1.9990 -0.9860
C -2.3215 -1.1447 -2.2233
Cl -3.7283 -1.8767 -3.0815
C -1.1970 -1.0676 -3.2611
N -0.1375 -0.1352 -2.8976
C 1.0622 -0.6194 -2.3464
Br 2.0027 -1.8919 -3.6404
C 2.0392 0.5194 -2.0665
S 3.2270 -0.0795 -0.8311
C 2.2914 -1.6036 -0.4816
C 0.8876 -1.3968 -1.0365
C -0.0661 -0.5905 -0.1195
O 0.5775 -0.3076 1.1425
C 0.9322 0.9614 1.3827
O 0.6528 1.8986 0.6729
C 1.7511 1.0530 2.6428
C 1.6095 2.3486 3.3605
N 1.6683 2.4871 4.6590
N 1.5321 3.8363 4.9346
C 1.3952 4.4470 3.7895
N 1.4476 3.5578 2.7612
H -4.1268 -1.3289 0.8434
H -3.2737 -1.6276 2.2018
H -1.7691 0.1709 1.7077
H -2.6387 0.4309 0.2184
H -1.1162 -2.1151 0.9166
H -3.0020 -2.3729 -0.6230
H -1.4942 -2.8858 -1.3024
H -2.6386 -0.1384 -1.9574
H -1.6346 -0.7223 -4.1948
H -0.7976 -2.0691 -3.4447
H 0.0430 0.5275 -3.6353
H 2.5597 0.8295 -2.9688
H 1.4791 1.3585 -1.6516
H 2.7694 -2.4380 -0.9872
H 2.2849 -1.7803 0.5894
H 0.4542 -2.3737 -1.2429
H -0.2944 0.3640 -0.5866
H 2.7876 0.9037 2.3254
H 1.4998 0.2434 3.3218
H 1.2560 5.5047 3.6569
H 1.2745 3.6937 1.7796

Frequencies (harmonic, cm-1): 14, 21, 39, 54, 60, 66, 70, 92, 102, 118, 147, 160, 163, 178, 199, 211, 245, 259, 267, 277, 281, 296, 325, 336, 352, 366, 374, 426, 430, 475, 509, 522, 554, 565, 574, 608, 613, 667, 686, 692, 696, 718, 737, 770, 790, 799, 804, 834, 842, 863, 870, 882, 899, 934, 944, 963, 970, 979, 984, 1031, 1034, 1038, 1045, 1070, 1083, 1096, 1108, 1124, 1137, 1144, 1170, 1178, 1186, 1190, 1215, 1221, 1229, 1235, 1249, 1257, 1267, 1272, 1283, 1321, 1339, 1340, 1347, 1359, 1369, 1386, 1398, 1398, 1402, 1409, 1413, 1433, 1447, 1463, 1484, 1489, 1492, 1496, 1509, 1515, 1533, 1589, 1665, 1773, 3010, 3034, 3039, 3045, 3056, 3058, 3092, 3096, 3098, 3102, 3106, 3120, 3122, 3131, 3142, 3153, 3279, 3514, 3582, 3605, 3640
Zero-point energy: 228.6 kcal/mol
Entropy at 298.15 K (vibrations below 60 cm^-1 counted as 60): 682.1 J/(mol K)
Rotational constants (GHz): 0.236, 0.109, 0.082

### NC[C@H]1C[C@H](NC(=O)c2ccnc3[nH]cnc23)N[C@H](Cl)C1, C13H17ClN6O

38
NC[C@H]1C[C@H](NC(=O)c2ccnc3[nH]cnc23)N[C@H](Cl)C1 C13H17ClN6O
N 1.2260 4.2284 -0.4127
C 0.4024 3.4735 -1.3542
C 0.6051 1.9744 -1.1946
C -0.3445 1.2155 -2.1177
C -0.1453 -0.2873 -2.0277
N -0.6815 -0.7713 -0.7631
C -0.6416 -2.0917 -0.4917
O -0.3288 -2.9369 -1.3216
C -0.9959 -2.4686 0.9124
C -1.0547 -3.8088 1.2716
C -1.3469 -4.1885 2.5868
N -1.5809 -3.3339 3.5887
C -1.5150 -2.0656 3.2175
N -1.6973 -0.9558 4.0117
C -1.5334 0.1328 3.2081
N -1.2642 -0.1689 1.9634
C -1.2428 -1.5549 1.9392
N 1.2543 -0.6157 -2.2364
C 2.2255 0.0609 -1.4795
Cl 2.2929 -0.4533 0.3283
C 2.0382 1.5649 -1.5153
H 0.9635 5.2040 -0.4246
H 2.1997 4.1928 -0.6818
H 0.5829 3.7409 -2.4049
H -0.6420 3.7071 -1.1411
H 0.3993 1.7227 -0.1501
H -1.3839 1.4519 -1.8842
H -0.1576 1.5172 -3.1506
H -0.6923 -0.7933 -2.8211
H -0.7932 -0.1354 0.0180
H -0.8614 -4.5560 0.5161
H -1.3893 -5.2377 2.8448
H -1.9009 -0.9620 4.9943
H -1.6211 1.1361 3.5888
H 1.3823 -1.6185 -2.2497
H 3.2144 -0.2330 -1.8131
H 2.2847 1.8934 -2.5311
H 2.7433 2.0207 -0.8228

Frequencies (harmonic, cm-1): 26, 28, 38, 78, 95, 96, 132, 139, 166, 202, 230, 233, 240, 266, 280, 318, 344, 345, 372, 400, 461, 482, 492, 511, 519, 522, 570, 596, 606, 622, 654, 665, 669, 737, 773, 786, 813, 824, 839, 866, 880, 883, 888, 893, 914, 941, 954, 972, 989, 1019, 1044, 1070, 1084, 1096, 1104, 1106, 1141, 1153, 1169, 1200, 1214, 1223, 1245, 1272, 1283, 1291, 1306, 1306, 1317, 1333, 1352, 1357, 1378, 1399, 1400, 1409, 1412, 1435, 1436, 1444, 1474, 1490, 1513, 1517, 1530, 1538, 1595, 1634, 1652, 1664, 1724, 2960, 3015, 3037, 3046, 3068, 3091, 3093, 3110, 3137, 3189, 3217, 3258, 3492, 3514, 3553, 3597, 3674
Zero-point energy: 195.5 kcal/mol
Entropy at 298.15 K (vibrations below 60 cm^-1 counted as 60): 574.1 J/(mol K)
Rotational constants (GHz): 0.483, 0.198, 0.168

### NC[C@H]1C[C@H](NC(=O)c2ccnc3[nH]cnc23)N[C@@H](Cl)C1, C13H17ClN6O

38
NC[C@H]1C[C@H](NC(=O)c2ccnc3[nH]cnc23)N[C@@H](Cl)C1 C13H17ClN6O
N -0.2581 -4.6320 2.4281
C -0.1073 -3.2071 2.1784
C -1.2698 -2.5051 1.4564
C -0.9223 -1.0456 1.1604
C 0.0431 -0.9258 -0.0113
N 0.2868 0.4498 -0.3729
C 1.2684 1.1640 0.2228
O 2.0357 0.7023 1.0529
C 1.3709 2.5939 -0.2190
C 2.3843 3.3919 0.2957
C 2.5165 4.7300 -0.0954
N 1.7121 5.3481 -0.9664
C 0.7547 4.5653 -1.4369
N -0.2258 4.9029 -2.3427
C -0.9856 3.7880 -2.5323
N -0.5879 2.7557 -1.8324
C 0.5138 3.2176 -1.1288
N -0.5415 -1.5630 -1.1851
C -0.8783 -2.9247 -1.0414
Cl 0.6285 -4.0312 -0.9512
C -1.7541 -3.1768 0.1698
H -0.1921 -5.1490 1.5620
H -1.1577 -4.8387 2.8421
H 0.0231 -2.7031 3.1385
H 0.8234 -3.0714 1.6312
H -2.1173 -2.5190 2.1491
H -0.4655 -0.5715 2.0306
H -1.8245 -0.4861 0.9021
H 1.0107 -1.3595 0.2531
H -0.3765 0.9265 -0.9736
H 3.0720 2.9580 1.0065
H 3.3136 5.3326 0.3172
H -0.3418 5.8000 -2.7781
H -1.8289 3.7846 -3.2016
H 0.0406 -1.4091 -1.9981
H -1.3491 -3.2802 -1.9511
H -2.7337 -2.7630 -0.0836
H -1.8803 -4.2494 0.3051

Frequencies (harmonic, cm-1): 16, 30, 44, 61, 91, 98, 110, 135, 183, 220, 232, 240, 248, 277, 301, 323, 346, 371, 373, 386, 440, 486, 500, 508, 521, 542, 557, 593, 597, 618, 652, 664, 669, 743, 766, 778, 787, 813, 825, 862, 867, 882, 884, 888, 931, 941, 948, 977, 988, 991, 1045, 1071, 1083, 1105, 1108, 1133, 1141, 1147, 1170, 1188, 1211, 1223, 1249, 1280, 1284, 1294, 1302, 1309, 1328, 1352, 1363, 1370, 1379, 1386, 1392, 1408, 1408, 1421, 1436, 1440, 1475, 1488, 1499, 1514, 1530, 1537, 1590, 1634, 1651, 1658, 1733, 3012, 3035, 3040, 3045, 3051, 3094, 3108, 3115, 3136, 3191, 3218, 3258, 3492, 3501, 3537, 3593, 3670
Zero-point energy: 195.5 kcal/mol
Entropy at 298.15 K (vibrations below 60 cm^-1 counted as 60): 577.2 J/(mol K)
Rotational constants (GHz): 0.664, 0.129, 0.120

### NC[C@H]1C[C@@H](NC(=O)c2ccnc3[nH]cnc23)N[C@@H](Cl)C1, C13H17ClN6O

38
NC[C@H]1C[C@@H](NC(=O)c2ccnc3[nH]cnc23)N[C@@H](Cl)C1 C13H17ClN6O
N 3.9089 -0.2281 3.8599
C 2.5087 -0.3481 3.4600
C 2.3958 -0.5628 1.9596
C 0.9396 -0.6772 1.5326
C 0.8475 -1.0797 0.0656
N -0.4327 -0.6510 -0.4715
C -0.7955 -1.0312 -1.7129
O -0.1231 -1.7883 -2.4031
C -2.0884 -0.4650 -2.2126
C -2.5737 -0.8614 -3.4521
C -3.7716 -0.3407 -3.9559
N -4.5331 0.5581 -3.3228
C -4.0450 0.9184 -2.1469
N -4.5866 1.8247 -1.2636
C -3.7438 1.8809 -0.1936
N -2.7056 1.0912 -0.2997
C -2.8679 0.4697 -1.5276
N 1.9849 -0.5554 -0.6770
C 2.5459 0.6535 -0.2579
Cl 1.3465 2.1190 -0.3805
C 3.0660 0.5699 1.1772
H 3.9783 0.0014 4.8417
H 4.3812 -1.1149 3.7371
H 1.9759 -1.1580 3.9734
H 2.0044 0.5854 3.7203
H 2.8967 -1.5045 1.7096
H 0.4011 -1.4079 2.1366
H 0.4540 0.2919 1.6749
H 0.8852 -2.1634 -0.0394
H -0.9468 0.1006 -0.0268
H -2.0051 -1.5790 -4.0247
H -4.1317 -0.6642 -4.9227
H -5.4338 2.3452 -1.3992
H -3.9391 2.5244 0.6473
H 1.8401 -0.6427 -1.6726
H 3.3125 0.9639 -0.9569
H 4.1418 0.4055 1.1394
H 2.9085 1.5200 1.6846

Frequencies (harmonic, cm-1): 23, 26, 43, 62, 74, 98, 118, 137, 165, 194, 223, 226, 234, 254, 276, 305, 326, 357, 388, 394, 428, 483, 498, 511, 520, 530, 532, 595, 600, 630, 638, 660, 668, 708, 764, 774, 813, 820, 832, 866, 881, 883, 888, 896, 925, 942, 975, 989, 997, 1014, 1040, 1074, 1088, 1098, 1106, 1116, 1134, 1150, 1185, 1203, 1211, 1218, 1245, 1267, 1281, 1283, 1305, 1312, 1326, 1329, 1344, 1346, 1377, 1390, 1402, 1409, 1417, 1432, 1435, 1439, 1480, 1495, 1508, 1519, 1529, 1537, 1588, 1634, 1651, 1661, 1721, 2978, 3010, 3037, 3058, 3072, 3074, 3097, 3119, 3153, 3190, 3218, 3258, 3499, 3502, 3570, 3590, 3674
Zero-point energy: 195.2 kcal/mol
Entropy at 298.15 K (vibrations below 60 cm^-1 counted as 60): 582.8 J/(mol K)
Rotational constants (GHz): 0.603, 0.148, 0.137

### NC[C@H]1C[C@H]2[C@H](Cl)[C@@H]2[C@@H](F)C1, C8H13ClFN

24
NC[C@H]1C[C@H]2[C@H](Cl)[C@@H]2[C@@H](F)C1 C8H13ClFN
N -0.5871 -0.8677 2.0324
C 0.7157 -0.2055 2.0156
C 1.0785 0.3562 0.6404
C 1.3113 -0.7840 -0.4242
C 0.4028 -0.4355 -1.5672
C -0.7597 -1.0606 -2.2845
Cl -1.1571 -0.3987 -3.8614
C -0.9979 -0.2972 -1.0263
C -1.1764 1.1163 -0.6078
F -2.3014 1.2534 0.2156
C 0.1020 1.4952 0.1929
H -0.7191 -1.3493 2.9111
H -1.3325 -0.1845 1.9621
H 1.4671 -0.9474 2.2923
H 0.7868 0.6104 2.7448
H 2.0363 0.8600 0.7895
H 2.3642 -0.8354 -0.7014
H 1.0231 -1.7409 0.0124
H 0.7065 0.4578 -2.1053
H -0.9569 -2.1210 -2.2393
H -1.1537 -0.9717 -0.1917
H -1.3172 1.7988 -1.4459
H 0.6684 2.1892 -0.4285
H -0.2036 2.0622 1.0742

Frequencies (harmonic, cm-1): 79, 89, 114, 132, 204, 254, 294, 337, 350, 378, 395, 447, 490, 512, 597, 693, 700, 736, 844, 870, 873, 914, 928, 951, 974, 992, 1028, 1039, 1059, 1083, 1123, 1144, 1178, 1184, 1191, 1221, 1246, 1274, 1282, 1298, 1316, 1321, 1347, 1352, 1372, 1382, 1427, 1435, 1479, 1497, 1505, 1514, 1670, 2982, 3034, 3047, 3053, 3064, 3078, 3094, 3097, 3118, 3142, 3192, 3492, 3584
Zero-point energy: 128.8 kcal/mol
Entropy at 298.15 K (vibrations below 60 cm^-1 counted as 60): 422.8 J/(mol K)
Rotational constants (GHz): 1.594, 0.620, 0.536

### NC[C@H]1C[C@H]2[C@@H](Cl)[C@H]2[C@H](F)C1, C8H13ClFN

24
NC[C@H]1C[C@H]2[C@@H](Cl)[C@H]2[C@H](F)C1 C8H13ClFN
N -1.5768 -2.6357 -0.8064
C -1.6749 -1.5242 0.1381
C -0.3673 -0.7507 0.2018
C -0.0059 -0.1450 -1.1515
C 1.2704 0.6727 -1.0984
C 1.2442 2.1598 -0.8830
Cl -0.2670 3.0475 -0.7815
C 1.7099 1.2704 0.2245
C 0.9023 1.0140 1.4689
F 1.6716 0.1374 2.2505
C -0.4443 0.3542 1.2467
H -0.9485 -3.3415 -0.4443
H -2.4757 -3.0827 -0.9221
H -2.4645 -0.8549 -0.2126
H -1.9475 -1.8396 1.1524
H 0.4277 -1.4451 0.4985
H -0.8386 0.4814 -1.4853
H 0.1046 -0.9372 -1.8878
H 2.0632 0.3431 -1.7556
H 1.9889 2.7573 -1.3826
H 2.7702 1.3191 0.4312
H 0.7977 1.9273 2.0563
H -1.1673 1.1085 0.9311
H -0.7723 -0.0363 2.2112

Frequencies (harmonic, cm-1): 63, 88, 121, 162, 178, 216, 238, 288, 365, 392, 436, 478, 493, 518, 573, 695, 718, 801, 826, 836, 855, 906, 939, 949, 1005, 1020, 1025, 1054, 1068, 1098, 1125, 1137, 1145, 1156, 1187, 1201, 1236, 1292, 1311, 1317, 1328, 1336, 1351, 1375, 1401, 1403, 1414, 1433, 1442, 1479, 1502, 1516, 1659, 2980, 3005, 3031, 3048, 3055, 3067, 3098, 3118, 3164, 3172, 3207, 3504, 3591
Zero-point energy: 128.9 kcal/mol
Entropy at 298.15 K (vibrations below 60 cm^-1 counted as 60): 426.1 J/(mol K)
Rotational constants (GHz): 1.231, 0.709, 0.563